Tautomers, computed (gas phase, 298.15 K, ±0.4 kcal/mol)

| tautomer A | tautomer B | ΔH (A to B) (kcal/mol) | ΔG (A to B) (kcal/mol) |
| --- | --- | --- | --- |
| NCCOC(=O)CCl | NCCOC(O)=CCl | 21.9 | 23.0 |
| NCCOC(=O)CF | NCCOC(O)=CF | 24.7 | 26.0 |
| NCCOC(=O)CO | NCCOC(O)=CO | 23.8 | 25.0 |
| NCCOC(=O)CO | NCCOC(O)C=O | 18.5 | 18.5 |